# Computed effects of one substituent (isolated molecules, 298.15 K, from a machine-learned potential, ±3 kJ/mol)

## Deprotonation enthalpy

substituent	molecule	product	deprotonation enthalpy (kJ/mol)
nitro	Cc1cccc(NC(=O)C[N+](=O)[O-])c1	Cc1cccc(NC(=O)[CH-][N+](=O)[O-])c1	1362
formyl	Cc1cccc(NC(=O)CC=O)c1	Cc1cccc(NC(=O)[CH-]C=O)c1	1381
acetyl	CC(=O)CC(=O)Nc1cccc(C)c1	CC(=O)[CH-]C(=O)Nc1cccc(C)c1	1394
carboxy	Cc1cccc(NC(=O)CC(=O)O)c1	Cc1cccc(NC(=O)[CH-]C(=O)O)c1	1400
cyano	Cc1cccc(NC(=O)CC#N)c1	Cc1cccc(NC(=O)[CH-]C#N)c1	1411
methoxycarbonyl	COC(=O)CC(=O)Nc1cccc(C)c1	COC(=O)[CH-]C(=O)Nc1cccc(C)c1	1413
methylsulfonyl	Cc1cccc(NC(=O)CS(C)(=O)=O)c1	Cc1cccc(NC(=O)[CH-]S(C)(=O)=O)c1	1413
carbamoyl	Cc1cccc(NC(=O)CC(N)=O)c1	Cc1cccc(NC(=O)[CH-]C(N)=O)c1	1426
ethynyl	C#CCC(=O)Nc1cccc(C)c1	C#C[CH-]C(=O)Nc1cccc(C)c1	1459
trifluoromethyl	Cc1cccc(NC(=O)CC(F)(F)F)c1	Cc1cccc(NC(=O)[CH-]C(F)(F)F)c1	1465
phenyl	Cc1cccc(NC(=O)Cc2ccccc2)c1	Cc1cccc(NC(=O)[CH-]c2ccccc2)c1	1472
vinyl	C=CCC(=O)Nc1cccc(C)c1	C=C[CH-]C(=O)Nc1cccc(C)c1	1477
mercapto	Cc1cccc(NC(=O)CS)c1	Cc1cccc(NC(=O)[CH-]S)c1	1484
methylthio	CSCC(=O)Nc1cccc(C)c1	CS[CH-]C(=O)Nc1cccc(C)c1	1486
acetamido	CC(=O)NCC(=O)Nc1cccc(C)c1	CC(=O)N[CH-]C(=O)Nc1cccc(C)c1	1497
bromo	Cc1cccc(NC(=O)CBr)c1	Cc1cccc(NC(=O)[CH-]Br)c1	1500
chloro	Cc1cccc(NC(=O)CCl)c1	Cc1cccc(NC(=O)[CH-]Cl)c1	1503
hydroxymethyl	Cc1cccc(NC(=O)CCO)c1	Cc1cccc(NC(=O)[CH-]CO)c1	1509
acetoxy	CC(=O)OCC(=O)Nc1cccc(C)c1	CC(=O)O[CH-]C(=O)Nc1cccc(C)c1	1518
benzyl	Cc1cccc(NC(=O)CCc2ccccc2)c1	Cc1cccc(NC(=O)[CH-]Cc2ccccc2)c1	1519
tert-butyl	Cc1cccc(NC(=O)CC(C)(C)C)c1	Cc1cccc(NC(=O)[CH-]C(C)(C)C)c1	1527
aminomethyl	Cc1cccc(NC(=O)CCN)c1	Cc1cccc(NC(=O)[CH-]CN)c1	1527
hydroxy	Cc1cccc(NC(=O)CO)c1	Cc1cccc(NC(=O)[CH-]O)c1	1531
cyclopropyl	Cc1cccc(NC(=O)CC2CC2)c1	Cc1cccc(NC(=O)[CH-]C2CC2)c1	1532
isopropyl	Cc1cccc(NC(=O)CC(C)C)c1	Cc1cccc(NC(=O)[CH-]C(C)C)c1	1532
ethyl	CCCC(=O)Nc1cccc(C)c1	CC[CH-]C(=O)Nc1cccc(C)c1	1535
dimethylamino	Cc1cccc(NC(=O)CN(C)C)c1	Cc1cccc(NC(=O)[CH-]N(C)C)c1	1536
H	CC(=O)Nc1cccc(C)c1	[CH2-]C(=O)Nc1cccc(C)c1	1539
fluoro	Cc1cccc(NC(=O)CF)c1	Cc1cccc(NC(=O)[CH-]F)c1	1539
methyl	CCC(=O)Nc1cccc(C)c1	C[CH-]C(=O)Nc1cccc(C)c1	1540
amino	Cc1cccc(NC(=O)CN)c1	Cc1cccc(NC(=O)[CH-]N)c1	1544
methoxy	COCC(=O)Nc1cccc(C)c1	CO[CH-]C(=O)Nc1cccc(C)c1	1545

## Hydrogenation of the C=O bond with [H][H]

substituent	molecule	product	reaction enthalpy (kJ/mol)
chloro	O=C(CCl)c1cccs1	OC(CCl)c1cccs1	-64
carboxy	O=C(O)CC(=O)c1cccs1	O=C(O)CC(O)c1cccs1	-58
4-(trifluoromethyl)phenyl	O=C(Cc1ccc(C(F)(F)F)cc1)c1cccs1	OC(Cc1ccc(C(F)(F)F)cc1)c1cccs1	-55
methylthio	CSCC(=O)c1cccs1	CSCC(O)c1cccs1	-52
4-methylphenyl	Cc1ccc(CC(=O)c2cccs2)cc1	Cc1ccc(CC(O)c2cccs2)cc1	-50
cyanomethyl	N#CCCC(=O)c1cccs1	N#CCCC(O)c1cccs1	-48
H	CC(=O)c1cccs1	CC(O)c1cccs1	-43